**Heats of reaction, calculated (gas phase, 298.15 K, ±0.03 eV)**

| reaction | type | heat of reaction (eV) | ΔG (eV) |
| --- | --- | --- | --- |
| OCC(CCCl)c1ccncc1 ⇌ C=C(CCCl)c1ccncc1 + O (water) | loss of water | 0.312 | -0.168 |